Computed positions (Å) and forces (eV/Å, ±0.009), one bond to hydrogen stretched or pressed. Atoms in the order of the SMILES, hydrogens last

molecule	bond	relaxed length (Å)	length (Å)	force on H, away from its neighbour (eV/Å)	energy above the relaxed shape (eV)
Br[C@H]1C[C@H]1/C=C/C1CC1	C8–H17	1.08	0.95	6.69	0.38
COC[C@H]1C[C@H]1/C=C\Br	C4–H15	1.09	1.00	3.86	0.15
OCc1ccc(-c2ccc(C(F)(F)F)cc2)cc1	C2–H20	1.09	0.96	6.36	0.36

## Br[C@H]1C[C@H]1/C=C/C1CC1

atom x y z Fx Fy Fz
Br1 0.93 2.36 1.63 -0.01 0.00 0.00
C2 1.15 0.65 2.47 0.01 -0.01 -0.01
C3 -0.04 -0.21 2.70 0.01 -0.02 0.03
C4 0.98 -0.61 1.67 0.00 0.00 0.03
C5 0.67 -0.57 0.22 -0.02 0.00 -0.04
C6 -0.55 -0.69 -0.30 0.00 -0.01 0.02
C7 -0.88 -0.58 -1.74 0.05 0.02 0.03
C8 -1.26 0.78 -2.29 4.86 -0.24 4.36
C9 0.03 0.12 -2.70 0.02 0.00 0.05
H10 1.93 0.69 3.21 0.00 0.00 0.00
H11 -0.09 -0.76 3.64 0.00 0.00 -0.02
H12 -0.99 0.17 2.34 -0.02 0.01 -0.01
H13 1.67 -1.39 1.96 0.00 0.00 0.00
H14 1.52 -0.41 -0.43 0.01 0.00 0.00
H15 -1.39 -0.87 0.37 0.01 0.00 -0.01
H16 -1.46 -1.40 -2.14 -0.01 0.00 -0.01
H17 -1.97 0.82 -2.92 -4.98 0.29 -4.46
H18 -1.19 1.61 -1.60 0.07 -0.04 0.03
H19 0.94 0.55 -2.32 0.00 -0.01 0.01
H20 0.09 -0.27 -3.70 -0.01 0.00 -0.02

## COC[C@H]1C[C@H]1/C=C\Br

atom x y z Fx Fy Fz
C1 -1.64 0.96 2.09 0.00 0.00 -0.02
O2 -0.95 0.91 0.86 -0.04 -0.02 0.01
C3 -1.41 -0.15 0.05 0.07 0.08 0.05
C4 -0.63 -0.22 -1.23 1.73 1.96 2.62
C5 0.21 0.91 -1.71 0.01 0.00 0.05
C6 0.88 -0.37 -1.26 0.03 0.02 0.02
C7 1.65 -0.39 -0.01 0.01 0.00 0.00
C8 2.66 -1.21 0.29 0.01 0.02 0.03
Br9 3.30 -2.55 -0.88 0.00 -0.01 -0.01
H10 -1.26 1.81 2.65 0.00 0.00 0.01
H11 -1.48 0.04 2.66 0.00 -0.01 0.01
H12 -2.72 1.08 1.93 0.02 0.00 0.00
H13 -1.34 -1.09 0.60 0.00 -0.02 0.01
H14 -2.47 0.01 -0.18 -0.01 -0.01 0.00
H15 -1.10 -0.75 -1.93 -1.80 -2.03 -2.74
H16 0.30 1.76 -1.04 0.01 0.00 0.00
H17 0.23 1.14 -2.76 -0.01 0.00 -0.02
H18 1.26 -1.01 -2.04 -0.01 0.00 0.01
H19 1.37 0.33 0.75 0.00 0.00 0.00
H20 3.20 -1.17 1.22 -0.02 -0.01 -0.02

## OCc1ccc(-c2ccc(C(F)(F)F)cc2)cc1

atom x y z Fx Fy Fz
O1 -0.72 -2.63 4.87 -0.02 -0.15 -0.06
C2 0.20 -1.59 4.61 1.59 -4.45 -3.77
C3 0.16 -1.10 3.18 0.03 -0.05 -0.07
C4 1.33 -0.83 2.48 -0.01 0.01 -0.01
C5 1.28 -0.36 1.18 -0.01 0.00 0.00
C6 0.06 -0.15 0.54 -0.01 0.01 0.01
C7 0.01 0.36 -0.85 0.02 0.00 -0.02
C8 0.91 1.33 -1.29 -0.03 0.00 -0.01
C9 0.87 1.81 -2.59 0.02 0.00 0.01
C10 -0.09 1.33 -3.47 -0.01 0.01 0.03
C11 -0.17 1.88 -4.86 0.01 0.01 -0.04
F12 1.02 2.30 -5.31 -0.02 0.00 0.01
F13 -1.00 2.93 -4.93 0.01 -0.01 0.00
F14 -0.63 0.97 -5.73 0.00 0.00 0.00
C15 -1.00 0.36 -3.05 0.00 -0.01 0.02
C16 -0.95 -0.11 -1.75 0.01 0.02 -0.01
C17 -1.12 -0.43 1.24 0.02 0.00 0.00
C18 -1.07 -0.89 2.55 0.04 0.01 0.01
H19 -0.53 -3.35 4.27 -0.02 0.02 0.03
H20 -0.04 -0.88 5.21 -1.63 4.70 3.96
H21 1.22 -1.89 4.86 0.05 -0.08 -0.07
H22 2.29 -1.01 2.95 0.00 -0.01 0.00
H23 2.20 -0.18 0.64 0.00 0.00 -0.01
H24 1.65 1.73 -0.60 0.00 0.00 0.00
H25 1.57 2.57 -2.91 0.00 0.00 0.00
H26 -1.73 -0.02 -3.75 -0.01 0.00 -0.01
H27 -1.64 -0.88 -1.44 -0.01 -0.01 0.00
H28 -2.07 -0.25 0.77 0.00 0.00 0.00
H29 -1.98 -1.10 3.09 -0.02 -0.01 0.00